Calculated enthalpies of homolysis of O=C(CF)OCS (isolated molecules, 298.15 K, machine-learned potential, ±0.019 eV):

bond: radicals formed | enthalpy of homolysis (eV)
- C-S: [CH2]OC(=O)CF + [SH] | 3.241
- C-O: [O]C(=O)CF + [CH2]S | 3.681
- S-H: O=C(CF)OC[S] + [H] | 3.816
- C-C: O=[C]OCS + [CH2]F | 3.964
- C-H: O=C([CH]F)OCS + [H] | 4.062
- C-H: O=C(CF)O[CH]S + [H] | 4.216
- C-O: O=[C]CF + [O]CS | 4.279
- C-F: [CH2]C(=O)OCS + [F] | 4.508